Calculated reaction enthalpies from bond strengths (gas phase, 298.15 K, bond dissociation enthalpies in kJ/mol, from a machine-learned potential, ±1.9 kJ/mol)

CCC(O)CF + F (hydrogen fluoride) -> CF (fluoromethane) + CC(O)CF
Broken: C-C in CCC(O)CF 379.3, F-H in F (hydrogen fluoride) 570.3
Formed: C-F in CF (fluoromethane) 461.5, C-H in CC(O)CF 430.3
ΔH = 949.6 - 891.8 = 57.8 kJ/mol

CCC(O)CN + CCl (chloromethane) -> C (methane) + CC(Cl)C(O)CN
Broken: H-C in CCC(O)CN 418.8, C-Cl in CCl (chloromethane) 349.7
Formed: H-C in C (methane) 438.0, C-Cl in CC(Cl)C(O)CN 361.2
ΔH = 768.5 - 799.2 = -30.7 kJ/mol

CCC(O)Cc1ccc([N+](=O)[O-])cc1 + O (water) -> CCC(O)C(O)c1ccc([N+](=O)[O-])cc1 + [H][H] (hydrogen)
Broken: C-H in CCC(O)Cc1ccc([N+](=O)[O-])cc1 375.2, O-H in O (water) 496.4
Formed: C-O in CCC(O)C(O)c1ccc([N+](=O)[O-])cc1 358.9, H-H in [H][H] (hydrogen) 435.4
ΔH = 871.6 - 794.3 = 77.3 kJ/mol

CCCC(O)Cc1ccccc1 + OO (hydrogen peroxide) -> O (water) + CC(O)CC(O)Cc1ccccc1
Broken: H-C in CCCC(O)Cc1ccccc1 412.2, O-O in OO (hydrogen peroxide) 209.5
Formed: H-O in O (water) 496.4, C-O in CC(O)CC(O)Cc1ccccc1 404.7
ΔH = 621.7 - 901.1 = -279.4 kJ/mol

CCCC(O)O + Cl (hydrogen chloride) -> OC(O)CCCl + C (methane)
Broken: C-C in CCCC(O)O 372.7, Cl-H in Cl (hydrogen chloride) 431.1
Formed: C-Cl in OC(O)CCCl 354.1, C-H in C (methane) 438.0
ΔH = 803.8 - 792.1 = 11.7 kJ/mol

CCCC(O)OC + Cl (hydrogen chloride) -> CCl (chloromethane) + CCC(O)OC
Broken: C-C in CCCC(O)OC 372.9, Cl-H in Cl (hydrogen chloride) 431.1
Formed: C-Cl in CCl (chloromethane) 349.7, C-H in CCC(O)OC 423.7
ΔH = 804.0 - 773.4 = 30.6 kJ/mol